# Bond strengths of CS(=O)(=O)C(N)C(=O)NCN, calculated (gas phase, 298.15 K, ±2 kJ/mol)

bond,radicals formed,bond dissociation enthalpy (kJ/mol)
C-S,C[S](=O)=O + N[CH]C(=O)NCN,252
C-S,methyl radical ([CH3]) + NCNC(=O)C(N)[S](=O)=O,299
C-C,CS(=O)(=O)[CH]N + NCN[C]=O,332
C-H,CS(=O)(=O)[C](N)C(=O)NCN + hydrogen atom ([H]),345
C-N,[CH2]NC(=O)C(N)S(C)(=O)=O + amino radical ([NH2]),346
C-N,CS(=O)(=O)[CH]C(=O)NCN + amino radical ([NH2]),369
C-H,CS(=O)(=O)C(N)C(=O)N[CH]N + hydrogen atom ([H]),396
C-N,CS(=O)(=O)C(N)C([NH])=O + [CH2]N,401
N-H,CS(=O)(=O)C([NH])C(=O)NCN + hydrogen atom ([H]),427
N-H,CS(=O)(=O)C(N)C(=O)NC[NH] + hydrogen atom ([H]),430
C-N,CS(=O)(=O)C(N)[C]=O + [NH]CN,431
C-H,[CH2]S(=O)(=O)C(N)C(=O)NCN + hydrogen atom ([H]),435
N-H,CS(=O)(=O)C(N)C(=O)[N]CN + hydrogen atom ([H]),465